Geometry and vibrations of OCc1c[nH]c2cc(Br)ccc12, C9H8BrNO, computed (isolated molecules, Å, at the energy minimum)

Frequencies (harmonic, cm-1): 63, 70, 132, 173, 217, 232, 286, 294, 324, 377, 426, 446, 474, 583, 598, 610, 663, 749, 768, 792, 819, 828, 858, 912, 966, 974, 1052, 1075, 1095, 1112, 1160, 1206, 1249, 1266, 1310, 1345, 1359, 1372, 1428, 1437, 1487, 1514, 1516, 1596, 1622, 1664, 3020, 3089, 3197, 3206, 3216, 3252, 3694, 3835
Zero-point energy: 4.154 eV
Entropy at 298.15 K (vibrations below 60 cm^-1 counted as 60): 432.9 J/(mol K)
Rotational constants (GHz): 1.909, 0.305, 0.267

20
C9H8BrNO
C -0.623 -0.205 -2.420
C 0.797 0.479 1.038
H 0.189 0.259 3.155
H -0.439 -0.151 -3.483
Br -3.121 -1.288 -3.236
C -1.183 -0.386 0.277
H -1.951 -0.668 2.231
H 3.034 -0.638 0.814
C 2.161 1.072 1.099
C -0.000 0.153 2.100
H 1.285 0.597 -1.862
H 2.196 2.016 0.555
O 3.147 0.254 0.478
C 0.057 0.135 -0.145
H -3.107 -1.226 -0.295
C -2.159 -0.823 -0.619
H 2.424 1.279 2.140
N -1.194 -0.365 1.650
C 0.334 0.219 -1.516
C -1.847 -0.716 -1.960